Computed conformers (isolated molecules, atoms numbered as in the SMILES, hydrogens last, ±0.1 kcal/mol)

C=C(C)/C=C/N

| conformer | shape | ΔE (kcal/mol) |
| --- | --- | --- |
| 1 | C1-C2-C4-C5 -180°; C4-C5-N6-H14 19° | 0.00 |
| 2 | C1-C2-C4-C5 36°; C4-C5-N6-H14 156° | 3.05 |

C=C(C)/C=C\N

| conformer | shape | ΔE (kcal/mol) |
| --- | --- | --- |
| 1 | C1-C2-C4-C5 -33°; C4-C5-N6-H14 -152° | 0.00 |
| 2 | C1-C2-C4-C5 179°; C4-C5-N6-H14 157° | 1.00 |

C=C(C)/C=C\N(C)C

| conformer | shape | ΔE (kcal/mol) |
| --- | --- | --- |
| 1 | C1-C2-C4-C5 -27°; C4-C5-N6-C7 178° | 0.00 |
| 2 | C1-C2-C4-C5 51°; C4-C5-N6-C7 -149° | 0.29 |
| 3 | C1-C2-C4-C5 -162°; C4-C5-N6-C7 -163° | 0.39 |

C=C(C)/C=C\NC(C)=O

| conformer | shape | ΔE (kcal/mol) |
| --- | --- | --- |
| 1 | C1-C2-C4-C5 -43°; C4-C5-N6-C7 -177°; C5-N6-C7-C8 175° | 0.00 |
| 2 | C1-C2-C4-C5 -180°; C4-C5-N6-C7 -180°; C5-N6-C7-C8 178° | 0.47 |
| 3 | C1-C2-C4-C5 -43°; C4-C5-N6-C7 -178°; C5-N6-C7-C8 -3° | 1.64 |
| 4 | C1-C2-C4-C5 180°; C4-C5-N6-C7 -180°; C5-N6-C7-C8 0° | 1.81 |

C=C(C)/C=C\OC

| conformer | shape | ΔE (kcal/mol) |
| --- | --- | --- |
| 1 | C1-C2-C4-C5 178°; C4-C5-O6-C7 171° | 0.00 |
| 2 | C1-C2-C4-C5 1°; C4-C5-O6-C7 -180° | 0.91 |
| 3 | C1-C2-C4-C5 -52°; C4-C5-O6-C7 -22° | 4.05 |

C=C(C)/C=C\OC(F)(F)F

| conformer | shape | ΔE (kcal/mol) |
| --- | --- | --- |
| 1 | C1-C2-C4-C5 -179°; C4-C5-O6-C7 174°; C5-O6-C7-F8 -60° | 0.00 |
| 2 | C1-C2-C4-C5 -19°; C4-C5-O6-C7 -174°; C5-O6-C7-F8 -61° | 1.50 |